## Geometry (computed, gas phase, Å, at the energy minimum)

### C#Cc1ncnc(O[C@H]2C[C@H]3[C@H](CC[C@H]3C#C)[C@@H](N)N2C)n1, C16H19N5O

Rotational constants (GHz): 0.629, 0.164, 0.153

41
C16H19N5O
C -0.443 -0.805 1.850
C 1.741 0.020 -1.659
H -0.375 -1.746 3.823
H -2.499 -2.956 0.364
N -1.842 3.216 -0.227
C 0.986 4.289 -2.995
C 0.828 0.005 1.650
H 2.037 1.049 -1.845
H 1.014 0.669 2.494
H -1.557 -3.868 2.724
C 1.825 4.598 -3.802
C 1.895 -3.449 2.361
C -1.534 -2.760 0.823
H -1.198 -0.156 2.295
C 0.891 -2.809 2.556
C -1.010 -1.345 0.513
H -1.822 -0.694 0.183
H 1.508 -0.436 -2.619
H 2.777 -4.020 2.203
C -0.335 -2.039 2.773
H 0.850 -2.029 -0.309
N 0.560 0.010 -0.810
C -2.029 4.178 -1.117
C -0.011 3.917 -2.029
H -2.458 -2.348 2.742
C -1.571 -2.847 2.349
C 0.033 -1.350 -0.597
H 0.132 -2.101 -2.500
H -2.981 4.692 -1.084
H 2.584 -0.529 -1.215
H 1.585 1.463 0.239
H -0.836 -3.500 0.428
N 0.311 2.932 -1.187
H -1.213 -1.232 -2.185
H 1.692 -0.656 1.552
C -0.648 2.619 -0.318
N -1.168 4.580 -2.055
N -0.563 -1.904 -1.794
H 2.561 4.876 -4.516
C 0.727 0.809 0.372
O -0.444 1.660 0.566

### C#Cc1ncnc(O[C@H]2C[C@H]3[C@@H](CC[C@@H]3C#C)[C@@H](N)N2C)n1, C16H19N5O

Rotational constants (GHz): 0.427, 0.191, 0.159

41
C16H19N5O
H -0.376 3.970 -1.407
N -2.342 -2.448 3.621
H -4.286 -5.510 1.001
H -1.467 -0.556 -0.517
C 2.876 -1.625 0.206
H 1.335 0.719 -2.506
H 1.684 1.181 1.235
H 2.088 2.977 -2.636
C -0.483 -0.378 -0.948
H 2.946 -1.384 1.272
C -2.158 -2.795 2.348
N 1.896 -0.817 -0.499
C -3.425 2.452 -1.199
H 3.295 1.053 1.091
C -3.675 -4.731 1.385
C -1.536 -1.462 4.025
C -0.932 1.963 -2.001
C -2.300 2.233 -1.577
N -0.619 -0.839 3.302
H 2.611 -2.677 0.110
C -2.983 -3.848 1.825
C -0.135 1.091 -1.031
C 2.292 0.599 -0.630
O 0.378 -0.675 1.308
H -4.416 2.648 -0.875
C 1.402 2.762 -1.818
H -1.644 -1.141 5.053
H -0.210 1.546 -0.037
C 1.282 1.260 -1.555
N 2.459 1.347 0.607
C -0.044 3.227 -2.130
H -0.963 1.447 -2.965
N -1.276 -2.249 1.505
C 0.564 -1.099 -0.117
H 0.406 -2.175 -0.126
H 3.854 -1.477 -0.250
H -0.141 3.671 -3.118
H -0.471 -0.817 -1.949
C -0.534 -1.280 2.041
H 1.782 3.255 -0.926
H 3.268 0.584 -1.118

### C#Cc1ncnc(O[C@H]2C[C@@H]3[C@H](CC[C@@H]3C#C)[C@H](N)N2C)n1, C16H19N5O

Rotational constants (GHz): 0.462, 0.193, 0.166

41
C16H19N5O
C 1.357 2.327 1.927
H 2.251 1.713 2.086
C 3.808 -1.486 -1.990
H 0.497 0.122 2.849
N 3.123 -1.231 -0.888
C -3.271 -1.448 1.173
H -3.700 -2.446 1.121
C -0.303 0.591 2.262
H -2.354 0.951 0.609
N 2.064 0.508 -2.115
H 1.017 2.716 2.882
C 0.540 1.138 0.008
H 1.009 1.952 -0.536
H -1.417 0.780 3.969
O 1.561 0.052 0.072
H 4.521 -2.299 -1.941
H -0.865 -3.767 -1.871
H -1.100 1.457 -1.326
C -1.732 0.120 0.261
H -1.702 -2.332 2.417
H -0.409 -0.153 -1.421
H -3.480 -0.612 -0.843
C 2.824 0.144 -3.152
H -4.066 -0.757 1.456
H -2.431 -0.893 3.104
C 2.520 1.525 -5.383
H -0.260 -1.170 1.072
C 2.257 -0.216 -1.012
H 2.400 2.079 -6.281
C -1.994 -2.079 -0.862
C -1.388 -2.975 -1.396
N -1.101 1.359 3.204
C 2.658 0.895 -4.366
H -1.913 1.750 2.742
H 1.615 3.163 1.279
C -1.027 -0.498 1.462
N 0.272 1.565 1.327
N 3.714 -0.847 -3.160
C -2.095 -1.347 2.173
C -2.698 -0.990 -0.184
C -0.703 0.636 -0.729

### C#CCC1=C[C@H]1c1ccc(C#N)cc1, C13H9N

Rotational constants (GHz): 1.916, 0.292, 0.269

23
C13H9N
C -1.569 1.268 1.413
H -1.997 1.006 2.370
N -2.734 4.409 2.450
C -0.152 -1.853 -1.387
C -0.976 0.300 0.618
H -0.921 -2.572 -1.597
C -1.618 2.593 0.975
C 2.276 -3.263 0.292
H 2.275 -1.213 0.757
H 3.090 -1.618 -0.734
H 0.554 -0.003 -2.447
C 2.221 -1.862 -0.120
H -0.056 2.229 -2.006
H 2.342 -5.438 0.924
C 0.226 -0.393 -1.486
H -1.111 3.965 -0.596
H -0.942 -0.726 0.959
C -1.070 2.938 -0.261
C -0.423 0.632 -0.622
C -2.234 3.597 1.792
C 2.308 -4.420 0.626
C 0.989 -1.537 -0.874
C -0.479 1.960 -1.047